Bond strengths (computed, isolated molecules, 298.15 K, from a machine-learned potential, ±0.02 eV)

CC(C)(CO)C[N+](=O)[O-]:

bond: radicals formed; bond dissociation enthalpy (eV)
O-H: CC(C)(C[O])C[N+](=O)[O-] + hydrogen atom ([H]); 4.622
C-H: [CH2]C(C)(CO)C[N+](=O)[O-] + hydrogen atom ([H]); 4.451
C-H: CC(C)([CH][N+](=O)[O-])CO + hydrogen atom ([H]); 4.343
C-H: CC(C)([CH]O)C[N+](=O)[O-] + hydrogen atom ([H]); 4.227
C-O: [CH2]C(C)(C)C[N+](=O)[O-] + hydroxyl radical ([OH]); 4.225
C-C: C[C](C)CO + [CH2][N+](=O)[O-]; 3.932
C-C: methyl radical ([CH3]) + C[C](CO)C[N+](=O)[O-]; 3.798
C-C: C[C](C)C[N+](=O)[O-] + [CH2]O; 3.695
C-N: [CH2]C(C)(C)CO + O=[N+][O-]; 2.781

CC(=O)c1cscc1C(C)C:

C-H: CC(=O)c1cs[c]c1C(C)C + hydrogen atom ([H]); 5.084
C-H: CC(=O)c1[c]scc1C(C)C + hydrogen atom ([H]); 5.059
C-C: CC(=O)c1[c]csc1 + isopropyl radical (C[CH]C); 4.483
C-H: [CH2]C(C)c1cscc1C(C)=O + hydrogen atom ([H]); 4.407
C-C: acetyl radical (C[C]=O) + CC(C)c1[c]csc1; 4.342
C-H: [CH2]C(=O)c1cscc1C(C)C + hydrogen atom ([H]); 4.205
C-H: C[C](C)c1cscc1C(C)=O + hydrogen atom ([H]); 3.943
C-C: methyl radical ([CH3]) + CC(C)c1cscc1[C]=O; 3.645
C-C: C[CH]c1cscc1C(C)=O + methyl radical ([CH3]); 3.342